# Acidities of CS(=O)(=O)C(=S)Cc1ccncc1, computed (isolated molecules, 298.15 K, from a machine-learned potential, ±2 kJ/mol)

ion formed                     atom  deprotonation enthalpy (kJ/mol)
[CH2-]S(=O)(=O)C(=S)Cc1ccncc1  C     1455